## Computed bond lengths and angles (isolated molecules, atoms numbered as in the SMILES, hydrogens last)

### C#C[C@H]1C[C@]2(O)[C@H](N(C)C)CCC[C@@H]2[C@@H]1NO

bond: length (Å)
- C1#C2: 1.207
- C2-C3: 1.457
- C3-C4: 1.551
- C4-C5: 1.541
- C5-O6: 1.424
- C5-C7: 1.529
- C7-N8: 1.471
- N8-C9: 1.456
- N8-C10: 1.455
- C7-C11: 1.525
- C11-C12: 1.526
- C12-C13: 1.526
- C13-C14: 1.529
- C14-C15: 1.530
- C15-N16: 1.454
- N16-O17: 1.441
- C15-C3: 1.553
- C14-C5: 1.531
- C1-H18: 1.061
- C3-H19: 1.089
- C4-H20: 1.088
- C4-H21: 1.090
- O6-H22: 0.967
- C7-H23: 1.095
- C9-H24: 1.086
- C9-H25: 1.098
- C9-H26: 1.089
- C10-H27: 1.089
- C10-H28: 1.088
- C10-H29: 1.100
- C11-H30: 1.092
- C11-H31: 1.093
- C12-H32: 1.091
- C12-H33: 1.094
- C13-H34: 1.092
- C13-H35: 1.090
- C14-H36: 1.092
- C15-H37: 1.091
- N16-H38: 1.015
- O17-H39: 0.959

angle: value (degrees)
- C1-C2-C3: 178.3
- C2-C3-C4: 114.6
- C2-C3-C15: 111.8
- C4-C3-C15: 105.1
- C3-C4-C5: 105.1
- C4-C5-O6: 108.6
- C4-C5-C7: 117.8
- C4-C5-C14: 103.3
- O6-C5-C7: 107.6
- O6-C5-C14: 106.8
- C7-C5-C14: 112.2
- C5-C7-N8: 110.2
- C5-C7-C11: 112.6
- N8-C7-C11: 117.2

### C#C[C@H]1C[C@]2(O)[C@@H](CCC[C@@H]2N(C)C)[C@H]1NO

bond: length (Å)
- C1#C2: 1.207
- C2-C3: 1.459
- C3-C4: 1.554
- C4-C5: 1.537
- C5-O6: 1.424
- C5-C7: 1.529
- C7-C8: 1.530
- C8-C9: 1.525
- C9-C10: 1.527
- C10-C11: 1.526
- C11-N12: 1.471
- N12-C13: 1.457
- N12-C14: 1.455
- C7-C15: 1.529
- C15-N16: 1.449
- N16-O17: 1.443
- C15-C3: 1.570
- C11-C5: 1.530
- C1-H18: 1.062
- C3-H19: 1.088
- C4-H20: 1.089
- C4-H21: 1.088
- O6-H22: 0.967
- C7-H23: 1.092
- C8-H24: 1.094
- C8-H25: 1.091
- C9-H26: 1.091
- C9-H27: 1.094
- C10-H28: 1.092
- C10-H29: 1.092
- C11-H30: 1.095
- C13-H31: 1.086
- C13-H32: 1.089
- C13-H33: 1.098
- C14-H34: 1.089
- C14-H35: 1.088
- C14-H36: 1.100
- C15-H37: 1.087
- N16-H38: 1.017
- O17-H39: 0.959

angle: value (degrees)
- C1-C2-C3: 177.8
- C2-C3-C4: 111.6
- C2-C3-C15: 112.8
- C4-C3-C15: 104.9
- C3-C4-C5: 105.2
- C4-C5-O6: 108.8
- C4-C5-C7: 103.2
- C4-C5-C11: 117.8
- O6-C5-C7: 107.1
- O6-C5-C11: 107.7
- C7-C5-C11: 111.7
- C5-C7-C8: 111.4
- C5-C7-C15: 101.8
- C8-C7-C15: 113.5

### C#C[C@H]1C[C@@]2(OC)N(C#C)COC[C@]12O

bond: length (Å)
- C1#C2: 1.205
- C2-C3: 1.450
- C3-C4: 1.578
- C4-C5: 1.537
- C5-O6: 1.411
- O6-C7: 1.420
- C5-N8: 1.453
- N8-C9: 1.350
- C9#C10: 1.207
- N8-C11: 1.473
- C11-O12: 1.421
- O12-C13: 1.449
- C13-C14: 1.510
- C14-O15: 1.408
- C14-C3: 1.553
- C14-C5: 1.539
- C1-H16: 1.061
- C3-H17: 1.087
- C4-H18: 1.086
- C4-H19: 1.084
- C7-H20: 1.086
- C7-H21: 1.091
- C7-H22: 1.090
- C10-H23: 1.060
- C11-H24: 1.084
- C11-H25: 1.089
- C13-H26: 1.089
- C13-H27: 1.086
- O15-H28: 0.963

angle: value (degrees)
- C1-C2-C3: 178.9
- C2-C3-C4: 118.9
- C2-C3-C14: 118.7
- C4-C3-C14: 86.3
- C3-C4-C5: 85.5
- C4-C5-O6: 109.6
- C4-C5-N8: 129.4
- C4-C5-C14: 88.2
- O6-C5-N8: 107.7
- O6-C5-C14: 107.5
- N8-C5-C14: 111.6
- C5-O6-C7: 113.5
- C5-N8-C9: 119.5
- C5-N8-C11: 107.0

### C#C[C@H]1C[C@H]2[C@@H](C1)[C@H](C#N)CS[C@@H]2N

bond: length (Å)
- C1#C2: 1.206
- C2-C3: 1.459
- C3-C4: 1.556
- C4-C5: 1.533
- C5-C6: 1.536
- C6-C7: 1.527
- C6-C8: 1.539
- C8-C9: 1.467
- C9#N10: 1.157
- C8-C11: 1.530
- C11-S12: 1.801
- S12-C13: 1.810
- C13-N14: 1.457
- C7-C3: 1.549
- C13-C5: 1.523
- C1-H15: 1.061
- C3-H16: 1.091
- C4-H17: 1.090
- C4-H18: 1.088
- C5-H19: 1.096
- C6-H20: 1.090
- C7-H21: 1.089
- C7-H22: 1.090
- C8-H23: 1.093
- C11-H24: 1.089
- C11-H25: 1.088
- C13-H26: 1.096
- N14-H27: 1.011
- N14-H28: 1.013

angle: value (degrees)
- C1-C2-C3: 178.7
- C2-C3-C4: 113.3
- C2-C3-C7: 112.4
- C4-C3-C7: 105.2
- C3-C4-C5: 105.4
- C4-C5-C6: 104.6
- C4-C5-C13: 115.2
- C6-C5-C13: 116.6
- C5-C6-C7: 101.3
- C5-C6-C8: 112.8
- C7-C6-C8: 111.5
- C6-C7-C3: 104.5
- C6-C8-C9: 109.3
- C6-C8-C11: 112.4

### C#C[C@H]1C[C@H]2[C@@H](/C=C/c3nnon3)CC[C@@]2(CN)S[C@H]1C#C

bond: length (Å)
- C1#C2: 1.205
- C2-C3: 1.461
- C3-C4: 1.542
- C4-C5: 1.528
- C5-C6: 1.548
- C6-C7: 1.490
- C7=C8: 1.337
- C8-C9: 1.450
- C9:N10: 1.388
- N10:N11: 1.251
- N11:O12: 1.393
- O12:N13: 1.357
- C6-C14: 1.532
- C14-C15: 1.536
- C15-C16: 1.553
- C16-C17: 1.534
- C17-N18: 1.458
- C16-S19: 1.832
- S19-C20: 1.823
- C20-C21: 1.453
- C21#C22: 1.205
- C20-C3: 1.546
- C16-C5: 1.551
- N13:C9: 1.302
- C1-H23: 1.062
- C3-H24: 1.094
- C4-H25: 1.090
- C4-H26: 1.091
- C5-H27: 1.092
- C6-H28: 1.093
- C7-H29: 1.085
- C8-H30: 1.082
- C14-H31: 1.089
- C14-H32: 1.091
- C15-H33: 1.091
- C15-H34: 1.089
- C17-H35: 1.096
- C17-H36: 1.093
- N18-H37: 1.013
- N18-H38: 1.010
- C20-H39: 1.089
- C22-H40: 1.062

angle: value (degrees)
- C1-C2-C3: 177.9
- C2-C3-C4: 109.6
- C2-C3-C20: 113.0
- C4-C3-C20: 110.9
- C3-C4-C5: 113.3
- C4-C5-C6: 112.3
- C4-C5-C16: 112.3
- C6-C5-C16: 102.1
- C5-C6-C7: 115.1
- C5-C6-C14: 103.1
- C7-C6-C14: 113.8
- C6-C7-C8: 123.9
- C7-C8-C9: 122.4
- C8-C9-N10: 124.3